# Interaction energies (computed, isolated molecules, molecules kept rigid in the shapes that they have in contact, zero with the same shapes far apart, ±0.4 kJ/mol)

## hydrogen cyanide (C#N) and indole (c1ccc2[nH]ccc2c1), C···C

| distance (Å) | energy (kJ/mol) |
| --- | --- |
| 2.89 | -15 |
| 3.09 | -22 |
| 3.29 | -24 |
| 3.49 | -23 |
| 3.69 | -21 |
| 3.99 | -17 |
| 4.29 | -13 |
| 4.79 | -9 |
| 5.29 | -6 |
| 6.29 | -3 |
| 7.29 | -2 |
| 9.29 | -1 |

## hydronium ([OH3+]) and hydrogen ([H][H]), H···H

| distance (Å) | energy (kJ/mol) |
| --- | --- |
| 1.24 | -3 |
| 1.44 | -20 |
| 1.64 | -24 |
| 1.84 | -22 |
| 2.04 | -18 |
| 2.34 | -13 |
| 2.64 | -9 |
| 3.14 | -5 |
| 3.64 | -3 |
| 4.64 | -1 |
| 5.64 | -1 |
| 7.64 | 0 |

## ammonia (N) and c1cnc[nH]1, N···H

| distance (Å) | energy (kJ/mol) |
| --- | --- |
| 1.61 | -15 |
| 1.81 | -30 |
| 2.01 | -33 |
| 2.21 | -31 |
| 2.41 | -28 |
| 2.71 | -22 |
| 3.01 | -17 |
| 3.51 | -11 |
| 4.01 | -7 |
| 5.01 | -4 |
| 6.01 | -2 |
| 8.01 | -1 |

## FCC(F)F and pyrrole (c1cc[nH]c1), C···N

| distance (Å) | energy (kJ/mol) |
| --- | --- |
| 2.90 | -13 |
| 3.10 | -22 |
| 3.30 | -25 |
| 3.50 | -23 |
| 3.70 | -21 |
| 4.00 | -16 |
| 4.30 | -13 |
| 4.80 | -8 |
| 5.30 | -5 |
| 6.30 | -2 |
| 7.30 | -1 |
| 9.30 | 0 |

## NC(=O)NCl and acetylene (C#C), H···C

| distance (Å) | energy (kJ/mol) |
| --- | --- |
| 1.94 | -12 |
| 2.14 | -20 |
| 2.34 | -22 |
| 2.54 | -21 |
| 2.74 | -18 |
| 3.04 | -14 |
| 3.34 | -11 |
| 3.84 | -6 |
| 4.34 | -4 |
| 5.34 | -1 |
| 6.34 | -1 |
| 8.34 | 0 |

## O=CCS and water (O), O···H

| distance (Å) | energy (kJ/mol) |
| --- | --- |
| 1.57 | -4 |
| 1.77 | -20 |
| 1.97 | -23 |
| 2.17 | -22 |
| 2.37 | -18 |
| 2.67 | -14 |
| 2.97 | -10 |
| 3.47 | -6 |
| 3.97 | -4 |
| 4.97 | -2 |
| 5.97 | -1 |
| 7.97 | 0 |